# Bond dissociation enthalpies, calculated (isolated molecules, 298.15 K, some bonds left out, ±2 kJ/mol)

## CP(C)C1NC1OC(F)(F)F

{"bond": "C-P", "radicals_formed": "[CH3] + C[P]C1NC1OC(F)(F)F", "bond_dissociation_enthalpy_kj_per_mol": 313}
{"bond": "C-P", "radicals_formed": "C[P]C + FC(F)(F)OC1[CH]N1", "bond_dissociation_enthalpy_kj_per_mol": 332}
{"bond": "N-H", "radicals_formed": "CP(C)C1[N]C1OC(F)(F)F + [H]", "bond_dissociation_enthalpy_kj_per_mol": 407}
{"bond": "C-H", "radicals_formed": "[CH2]P(C)C1NC1OC(F)(F)F + [H]", "bond_dissociation_enthalpy_kj_per_mol": 411}
{"bond": "C-H", "radicals_formed": "CP(C)[C]1NC1OC(F)(F)F + [H]", "bond_dissociation_enthalpy_kj_per_mol": 412}
{"bond": "C-H", "radicals_formed": "CP(C)C1N[C]1OC(F)(F)F + [H]", "bond_dissociation_enthalpy_kj_per_mol": 438}
{"bond": "C-O", "radicals_formed": "CP(C)C1[CH]N1 + [O]C(F)(F)F", "bond_dissociation_enthalpy_kj_per_mol": 440}
{"bond": "C-F", "radicals_formed": "CP(C)C1NC1O[C](F)F + [F]", "bond_dissociation_enthalpy_kj_per_mol": 536}

## CP(C)C1NCC2CCCC21

{"bond": "C-P", "radicals_formed": "C[P]C + [CH]1NCC2CCCC12", "bond_dissociation_enthalpy_kj_per_mol": 271}
{"bond": "C-P", "radicals_formed": "[CH3] + C[P]C1NCC2CCCC21", "bond_dissociation_enthalpy_kj_per_mol": 317}
{"bond": "C-H", "radicals_formed": "CP(C)[C]1NCC2CCCC12 + [H]", "bond_dissociation_enthalpy_kj_per_mol": 366}
{"bond": "C-H", "radicals_formed": "CP(C)C1N[CH]C2CCCC21 + [H]", "bond_dissociation_enthalpy_kj_per_mol": 384}
{"bond": "N-H", "radicals_formed": "CP(C)C1[N]CC2CCCC21 + [H]", "bond_dissociation_enthalpy_kj_per_mol": 385}
{"bond": "C-H", "radicals_formed": "[CH2]P(C)C1NCC2CCCC21 + [H]", "bond_dissociation_enthalpy_kj_per_mol": 411}
{"bond": "C-H", "radicals_formed": "CP(C)C1NCC2CC[CH]C21 + [H]", "bond_dissociation_enthalpy_kj_per_mol": 411}
{"bond": "C-H", "radicals_formed": "CP(C)C1NCC2CCC[C]21 + [H]", "bond_dissociation_enthalpy_kj_per_mol": 412}
{"bond": "C-H", "radicals_formed": "CP(C)C1NC[C]2CCCC21 + [H]", "bond_dissociation_enthalpy_kj_per_mol": 413}
{"bond": "C-H", "radicals_formed": "CP(C)C1NCC2[CH]CCC21 + [H]", "bond_dissociation_enthalpy_kj_per_mol": 413}
{"bond": "C-H", "radicals_formed": "CP(C)C1NCC2C[CH]CC21 + [H]", "bond_dissociation_enthalpy_kj_per_mol": 416}

## CP(C)C1NCCCC1C=NO

{"bond": "N-O", "radicals_formed": "CP(C)C1NCCCC1C=[N] + [OH]", "bond_dissociation_enthalpy_kj_per_mol": 258}
{"bond": "C-P", "radicals_formed": "C[P]C + ON=CC1[CH]NCCC1", "bond_dissociation_enthalpy_kj_per_mol": 265}
{"bond": "C-P", "radicals_formed": "[CH3] + C[P]C1NCCCC1C=NO", "bond_dissociation_enthalpy_kj_per_mol": 316}
{"bond": "O-H", "radicals_formed": "CP(C)C1NCCCC1C=N[O] + [H]", "bond_dissociation_enthalpy_kj_per_mol": 351}
{"bond": "C-H", "radicals_formed": "CP(C)C1NCCC[C]1C=NO + [H]", "bond_dissociation_enthalpy_kj_per_mol": 352}
{"bond": "C-H", "radicals_formed": "CP(C)[C]1NCCCC1C=NO + [H]", "bond_dissociation_enthalpy_kj_per_mol": 367}
{"bond": "C-H", "radicals_formed": "CP(C)C1N[CH]CCC1C=NO + [H]", "bond_dissociation_enthalpy_kj_per_mol": 386}
{"bond": "N-H", "radicals_formed": "CP(C)C1[N]CCCC1C=NO + [H]", "bond_dissociation_enthalpy_kj_per_mol": 397}
{"bond": "C-C", "radicals_formed": "CP(C)C1[CH]CCCN1 + [CH]=NO", "bond_dissociation_enthalpy_kj_per_mol": 402}
{"bond": "C-H", "radicals_formed": "[CH2]P(C)C1NCCCC1C=NO + [H]", "bond_dissociation_enthalpy_kj_per_mol": 410}
{"bond": "C-H", "radicals_formed": "CP(C)C1NCC[CH]C1C=NO + [H]", "bond_dissociation_enthalpy_kj_per_mol": 416}
{"bond": "C-H", "radicals_formed": "CP(C)C1NC[CH]CC1C=NO + [H]", "bond_dissociation_enthalpy_kj_per_mol": 419}
{"bond": "C-H", "radicals_formed": "CP(C)C1NCCCC1[C]=NO + [H]", "bond_dissociation_enthalpy_kj_per_mol": 433}

## CP(C)C1SC1F

{"bond": "C-P", "radicals_formed": "[CH3] + C[P]C1SC1F", "bond_dissociation_enthalpy_kj_per_mol": 312}
{"bond": "C-P", "radicals_formed": "C[P]C + FC1[CH]S1", "bond_dissociation_enthalpy_kj_per_mol": 313}
{"bond": "C-H", "radicals_formed": "CP(C)[C]1SC1F + [H]", "bond_dissociation_enthalpy_kj_per_mol": 393}
{"bond": "C-H", "radicals_formed": "[CH2]P(C)C1SC1F + [H]", "bond_dissociation_enthalpy_kj_per_mol": 413}
{"bond": "C-H", "radicals_formed": "CP(C)C1S[C]1F + [H]", "bond_dissociation_enthalpy_kj_per_mol": 426}
{"bond": "C-F", "radicals_formed": "CP(C)C1[CH]S1 + [F]", "bond_dissociation_enthalpy_kj_per_mol": 471}